# Calculated effects of one substituent (isolated molecules, 298.15 K, ±0.02 eV)

## Bond dissociation enthalpy

substituent	molecule	product	bond dissociation enthalpy (eV)
methylthio	CCOC(=O)CSC	[CH2]C + CSCC([O])=O	3.771
tert-butyl	CCOC(=O)CC(C)(C)C	[CH2]C + CC(C)(C)CC([O])=O	3.847
isopropenyl	C=C(C)CC(=O)OCC	C=C(C)CC([O])=O + [CH2]C	3.862
H	CCOC(C)=O (ethyl acetate)	[CH2]C + CC([O])=O	3.862
cyclopropyl	CCOC(=O)CC1CC1	[CH2]C + [O]C(=O)CC1CC1	3.869
isopropyl	CCOC(=O)CC(C)C	[CH2]C + CC(C)CC([O])=O	3.872
ethyl	CCCC(=O)OCC	CCCC([O])=O + [CH2]C	3.874
cyclobutyl	CCOC(=O)CC1CCC1	[CH2]C + [O]C(=O)CC1CCC1	3.875
methyl	CCOC(=O)CC	[CH2]C + CCC([O])=O	3.879
phenyl	CCOC(=O)Cc1ccccc1	[CH2]C + [O]C(=O)Cc1ccccc1	3.883
vinyl	C=CCC(=O)OCC	C=CCC([O])=O + [CH2]C	3.892
mercapto	CCOC(=O)CS	[CH2]C + [O]C(=O)CS	3.894
ethynyl	C#CCC(=O)OCC	C#CCC([O])=O + [CH2]C	3.897
benzyl	CCOC(=O)CCc1ccccc1	[CH2]C + [O]C(=O)CCc1ccccc1	3.904
aminomethyl	CCOC(=O)CCN	[CH2]C + NCCC([O])=O	3.912
bromo	CCOC(=O)CBr	[CH2]C + [O]C(=O)CBr	3.918
chloro	CCOC(=O)CCl	[CH2]C + [O]C(=O)CCl	3.921
methoxy	CCOC(=O)COC	[CH2]C + COCC([O])=O	3.927
acetyl	CCOC(=O)CC(C)=O	[CH2]C + CC(=O)CC([O])=O	3.930
methoxycarbonyl	CCOC(=O)CC(=O)OC	[CH2]C + COC(=O)CC([O])=O	3.945
formyl	CCOC(=O)CC=O	[CH2]C + [O]C(=O)CC=O	3.961
hydroxymethyl	CCOC(=O)CCO	[CH2]C + [O]C(=O)CCO	3.964
fluoro	CCOC(=O)CF	[CH2]C + [O]C(=O)CF	3.969
acetoxy	CCOC(=O)COC(C)=O	[CH2]C + CC(=O)OCC([O])=O	3.978
trifluoromethyl	CCOC(=O)CC(F)(F)F	[CH2]C + [O]C(=O)CC(F)(F)F	3.979
carboxy	CCOC(=O)CC(=O)O	[CH2]C + [O]C(=O)CC(=O)O	3.987
acetamido	CCOC(=O)CNC(C)=O	[CH2]C + CC(=O)NCC([O])=O	3.989
carbamoyl	CCOC(=O)CC(N)=O	[CH2]C + NC(=O)CC([O])=O	3.995
cyano	CCOC(=O)CC#N	[CH2]C + N#CCC([O])=O	3.999
peroxycarboxy	CCOC(=O)CC(=O)OO	[CH2]C + [O]C(=O)CC(=O)OO	4.002
hydroperoxy	CCOC(=O)COO	[CH2]C + [O]C(=O)COO	4.024
hydroxy	CCOC(=O)CO	[CH2]C + [O]C(=O)CO	4.030
methylsulfonyl	CCOC(=O)CS(C)(=O)=O	[CH2]C + CS(=O)(=O)CC([O])=O	4.036
nitro	CCOC(=O)C[N+](=O)[O-]	[CH2]C + [O]C(=O)C[N+](=O)[O-]	4.058
sulfooxy	CCOC(=O)COS(=O)(=O)O	[CH2]C + [O]C(=O)COS(=O)(=O)O	4.206

substituent	molecule	product	bond dissociation enthalpy (eV)
cyclobutyl	c1cc(CC2CCC2)cc(C2CCC2)c1	[c]1cc(CC2CCC2)cc(C2CCC2)c1 + [H]	4.835
dimethylphosphino	CP(C)c1cccc(CC2CCC2)c1	CP(C)c1c[c]cc(CC2CCC2)c1 + [H]	4.861
H	c1ccc(CC2CCC2)cc1 (benzylcyclobutane)	[c]1cccc(CC2CCC2)c1 + [H]	4.873
hydroxymethyl	OCc1cccc(CC2CCC2)c1	OCc1c[c]cc(CC2CCC2)c1 + [H]	4.875
vinyl	C=Cc1cccc(CC2CCC2)c1	C=Cc1c[c]cc(CC2CCC2)c1 + [H]	4.876
chloromethyl	ClCc1cccc(CC2CCC2)c1	ClCc1c[c]cc(CC2CCC2)c1 + [H]	4.886
carboxy	O=C(O)c1cccc(CC2CCC2)c1	O=C(O)c1c[c]cc(CC2CCC2)c1 + [H]	4.892

## Deprotonation enthalpy

substituent	molecule	product	deprotonation enthalpy (eV)
carboxy	O=CCNS(=O)(=O)CC(=O)O	O=C[CH-]NS(=O)(=O)CC(=O)O	14.224
hydroxy	O=CCNS(=O)(=O)CO	O=C[CH-]NS(=O)(=O)CO	14.263
hydroxymethyl	O=CCNS(=O)(=O)CCO	O=C[CH-]NS(=O)(=O)CCO	14.390
cyano	N#CCS(=O)(=O)NCC=O	N#CCS(=O)(=O)N[CH-]C=O	14.431
nitro	O=CCNS(=O)(=O)C[N+](=O)[O-]	O=C[CH-]NS(=O)(=O)C[N+](=O)[O-]	14.453
acetamido	CC(=O)NCS(=O)(=O)NCC=O	CC(=O)NCS(=O)(=O)N[CH-]C=O	14.455
carbamoyl	NC(=O)CS(=O)(=O)NCC=O	NC(=O)CS(=O)(=O)N[CH-]C=O	14.478
formyl	O=CCNS(=O)(=O)CC=O	O=C[CH-]NS(=O)(=O)CC=O	14.481
amino	NCS(=O)(=O)NCC=O	NCS(=O)(=O)N[CH-]C=O	14.494
trifluoromethyl	O=CCNS(=O)(=O)CC(F)(F)F	O=C[CH-]NS(=O)(=O)CC(F)(F)F	14.526
benzyl	O=CCNS(=O)(=O)CCc1ccccc1	O=C[CH-]NS(=O)(=O)CCc1ccccc1	14.583
methylsulfonyl	CS(=O)(=O)CS(=O)(=O)NCC=O	CS(=O)(=O)CS(=O)(=O)N[CH-]C=O	14.607
chloro	O=CCNS(=O)(=O)CCl	O=C[CH-]NS(=O)(=O)CCl	14.636
acetyl	CC(=O)CS(=O)(=O)NCC=O	CC(=O)CS(=O)(=O)N[CH-]C=O	14.658
acetoxy	CC(=O)OCS(=O)(=O)NCC=O	CC(=O)OCS(=O)(=O)N[CH-]C=O	14.658
methylthio	CSCS(=O)(=O)NCC=O	CSCS(=O)(=O)N[CH-]C=O	14.671
fluoro	O=CCNS(=O)(=O)CF	O=C[CH-]NS(=O)(=O)CF	14.688
ethynyl	C#CCS(=O)(=O)NCC=O	C#CCS(=O)(=O)N[CH-]C=O	14.705
bromo	O=CCNS(=O)(=O)CBr	O=C[CH-]NS(=O)(=O)CBr	14.707
isopropyl	CC(C)CS(=O)(=O)NCC=O	CC(C)CS(=O)(=O)N[CH-]C=O	14.721
methoxycarbonyl	COC(=O)CS(=O)(=O)NCC=O	COC(=O)CS(=O)(=O)N[CH-]C=O	14.739
ethyl	CCCS(=O)(=O)NCC=O	CCCS(=O)(=O)N[CH-]C=O	14.747
cyclopropyl	O=CCNS(=O)(=O)CC1CC1	O=C[CH-]NS(=O)(=O)CC1CC1	14.750
methyl	CCS(=O)(=O)NCC=O	CCS(=O)(=O)N[CH-]C=O	14.768
tert-butyl	CC(C)(C)CS(=O)(=O)NCC=O	CC(C)(C)CS(=O)(=O)N[CH-]C=O	14.772
aminomethyl	NCCS(=O)(=O)NCC=O	NCCS(=O)(=O)N[CH-]C=O	14.774
methoxy	COCS(=O)(=O)NCC=O	COCS(=O)(=O)N[CH-]C=O	14.782
H	CS(=O)(=O)NCC=O	CS(=O)(=O)N[CH-]C=O	14.783
vinyl	C=CCS(=O)(=O)NCC=O	C=CCS(=O)(=O)N[CH-]C=O	14.813
phenyl	O=CCNS(=O)(=O)Cc1ccccc1	O=C[CH-]NS(=O)(=O)Cc1ccccc1	14.821
dimethylamino	CN(C)CS(=O)(=O)NCC=O	CN(C)CS(=O)(=O)N[CH-]C=O	14.845